**Computed bonds broken and formed (gas phase, 298.15 K, bond dissociation enthalpies in kJ/mol, ±3 kJ/mol)**

CP(C)C1CC1C=Cc1ccc([N+](=O)[O-])cc1 + hydrogen sulfide (S) -> CP(C)C1CC1S + C=Cc1ccc([N+](=O)[O-])cc1
Broken: C-C in CP(C)C1CC1C=Cc1ccc([N+](=O)[O-])cc1 469, S-H in hydrogen sulfide (S) 380
Formed: C-S in CP(C)C1CC1S 349, C-H in C=Cc1ccc([N+](=O)[O-])cc1 464
ΔH = 849 - 813 = 36 kJ/mol